## Conformers (calculated, isolated molecules, atoms numbered as in the SMILES, hydrogens last, from a machine-learned potential, ±0.1 kcal/mol)

### NC/C=C/C=C/C=C/Cc1ccccc1

conformer: shape, relative energy (kcal/mol)
1: H16-N1-C2-C3 -64°; N1-C2-C3-C4 -116°; C3-C4-C5-C6 180°; C5-C6-C7-C8 -180°; C7-C8-C9-C10 0°, 0.00
2: H16-N1-C2-C3 176°; N1-C2-C3-C4 124°; C3-C4-C5-C6 180°; C5-C6-C7-C8 180°; C7-C8-C9-C10 119°, 0.12
3: H16-N1-C2-C3 -59°; N1-C2-C3-C4 1°; C3-C4-C5-C6 -179°; C5-C6-C7-C8 -180°; C7-C8-C9-C10 -119°, 0.18
4: H16-N1-C2-C3 177°; N1-C2-C3-C4 123°; C3-C4-C5-C6 178°; C5-C6-C7-C8 179°; C7-C8-C9-C10 -122°, 0.22
5: H16-N1-C2-C3 -64°; N1-C2-C3-C4 -117°; C3-C4-C5-C6 -180°; C5-C6-C7-C8 -180°; C7-C8-C9-C10 -119°, 0.25

### NC/C=C/C=C\C=C/Cc1ccccc1

1: H16-N1-C2-C3 176°; N1-C2-C3-C4 122°; C3-C4-C5-C6 179°; C5-C6-C7-C8 -178°; C7-C8-C9-C10 -110°, 0.00
2: H16-N1-C2-C3 -59°; N1-C2-C3-C4 0°; C3-C4-C5-C6 -179°; C5-C6-C7-C8 -178°; C7-C8-C9-C10 111°, 0.03
3: H16-N1-C2-C3 -52°; N1-C2-C3-C4 118°; C3-C4-C5-C6 -180°; C5-C6-C7-C8 178°; C7-C8-C9-C10 -112°, 0.05
4: H16-N1-C2-C3 -65°; N1-C2-C3-C4 -116°; C3-C4-C5-C6 179°; C5-C6-C7-C8 -178°; C7-C8-C9-C10 -116°, 0.20
5: H16-N1-C2-C3 -52°; N1-C2-C3-C4 115°; C3-C4-C5-C6 -180°; C5-C6-C7-C8 -178°; C7-C8-C9-C10 -75°, 1.32

### NC/C=C/C=C\C=C\Cc1ccccc1

1: H16-N1-C2-C3 52°; N1-C2-C3-C4 -116°; C3-C4-C5-C6 -180°; C5-C6-C7-C8 180°; C7-C8-C9-C10 0°, 0.00
2: H16-N1-C2-C3 -66°; N1-C2-C3-C4 122°; C3-C4-C5-C6 178°; C5-C6-C7-C8 -178°; C7-C8-C9-C10 122°, 0.45
3: H16-N1-C2-C3 59°; N1-C2-C3-C4 0°; C3-C4-C5-C6 -180°; C5-C6-C7-C8 179°; C7-C8-C9-C10 -121°, 0.60
4: H16-N1-C2-C3 175°; N1-C2-C3-C4 -7°; C3-C4-C5-C6 -180°; C5-C6-C7-C8 179°; C7-C8-C9-C10 -121°, 0.70
5: H16-N1-C2-C3 -174°; N1-C2-C3-C4 -124°; C3-C4-C5-C6 179°; C5-C6-C7-C8 179°; C7-C8-C9-C10 -1°, 1.65

### NC/C=C/C=C/C=C\Cl

1: H10-N1-C2-C3 -176°; N1-C2-C3-C4 -124°; C3-C4-C5-C6 180°; C5-C6-C7-C8 180°, 0.00
2: H10-N1-C2-C3 59°; N1-C2-C3-C4 0°; C3-C4-C5-C6 -180°; C5-C6-C7-C8 -180°, 0.08
3: H10-N1-C2-C3 53°; N1-C2-C3-C4 -116°; C3-C4-C5-C6 -180°; C5-C6-C7-C8 -180°, 0.12
4: H10-N1-C2-C3 -175°; N1-C2-C3-C4 6°; C3-C4-C5-C6 179°; C5-C6-C7-C8 180°, 0.27
5: H10-N1-C2-C3 -62°; N1-C2-C3-C4 -123°; C3-C4-C5-C6 -180°; C5-C6-C7-C8 180°, 1.67

19
NC/C=C/C=C/C=C\Cl conformer 1, 0.00 kcal/mol
N 1.2850 -3.2967 -1.7779
C 1.8533 -2.2540 -0.9220
C 0.7657 -1.6013 -0.1347
C 0.5189 -0.2835 -0.1489
C -0.5397 0.3426 0.6121
C -0.7836 1.6681 0.6025
C -1.8485 2.2696 1.3686
C -2.1531 3.5721 1.4166
Cl -1.2899 4.7842 0.5437
H 2.0183 -3.7924 -2.2664
H 0.6897 -2.8779 -2.4803
H 2.4136 -1.4854 -1.4658
H 2.5512 -2.7421 -0.2386
H 0.1416 -2.2608 0.4592
H 1.1385 0.3665 -0.7592
H -1.1636 -0.3071 1.2182
H -0.1632 2.3215 0.0014
H -2.4696 1.6116 1.9648
H -2.9646 3.9650 2.0067

19
NC/C=C/C=C/C=C\Cl conformer 2, 0.08 kcal/mol
N 0.9395 -2.3364 2.5641
C 1.9477 -1.3689 2.1678
C 1.5848 -0.3796 1.0969
C 0.4056 -0.3049 0.4646
C 0.1162 0.6735 -0.5618
C -1.0669 0.7632 -1.2011
C -1.3287 1.7526 -2.2193
C -2.4723 1.9079 -2.8970
Cl -3.8624 0.9146 -2.6550
H 0.6546 -2.8973 1.7722
H 0.1114 -1.8672 2.9052
H 2.8355 -1.9188 1.8464
H 2.2572 -0.8185 3.0595
H 2.3632 0.3286 0.8266
H -0.3877 -1.0004 0.7165
H 0.9094 1.3689 -0.8190
H -1.8649 0.0749 -0.9513
H -0.5290 2.4411 -2.4665
H -2.6132 2.6666 -3.6489

19
NC/C=C/C=C/C=C\Cl conformer 3, 0.12 kcal/mol
N 2.8417 0.6019 -2.7769
C 1.3848 0.7256 -2.6858
C 0.8638 0.9198 -1.2955
C 0.0643 0.0478 -0.6626
C -0.4097 0.2261 0.6920
C -1.2088 -0.6548 1.3265
C -1.6699 -0.4545 2.6793
C -2.4563 -1.2821 3.3779
Cl -3.0630 -2.7710 2.7532
H 3.1606 -0.1187 -2.1418
H 3.2834 1.4616 -2.4776
H 0.9381 -0.1703 -3.1179
H 1.0897 1.5638 -3.3187
H 1.1896 1.8138 -0.7704
H -0.2578 -0.8490 -1.1834
H -0.0945 1.1253 1.2124
H -1.5270 -1.5541 0.8138
H -1.3560 0.4497 3.1876
H -2.7730 -1.0809 4.3879

19
NC/C=C/C=C/C=C\Cl conformer 4, 0.27 kcal/mol
N -0.3598 1.3163 -3.1190
C -0.0850 -0.1144 -3.1508
C 0.1035 -0.6877 -1.7818
C -0.0779 -0.0204 -0.6333
C 0.1275 -0.6197 0.6672
C -0.0379 0.0403 1.8310
C 0.1745 -0.5845 3.1147
C 0.0399 -0.0050 4.3139
Cl -0.4266 1.6423 4.5297
H -0.5657 1.6501 -4.0499
H 0.4593 1.8192 -2.8025
H -0.9359 -0.6100 -3.6249
H 0.7931 -0.3789 -3.7542
H 0.4177 -1.7261 -1.7442
H -0.4047 1.0119 -0.6665
H 0.4333 -1.6616 0.6911
H -0.3407 1.0801 1.8178
H 0.4724 -1.6266 3.1206
H 0.2130 -0.5254 5.2412

### NC/C=C/C=C\C=C/Cl

1: H10-N1-C2-C3 174°; N1-C2-C3-C4 -7°; C3-C4-C5-C6 180°; C5-C6-C7-C8 179°, 0.00
2: H10-N1-C2-C3 66°; N1-C2-C3-C4 -124°; C3-C4-C5-C6 180°; C5-C6-C7-C8 180°, 0.03
3: H10-N1-C2-C3 59°; N1-C2-C3-C4 0°; C3-C4-C5-C6 180°; C5-C6-C7-C8 180°, 0.07
4: H10-N1-C2-C3 53°; N1-C2-C3-C4 -116°; C3-C4-C5-C6 -180°; C5-C6-C7-C8 180°, 0.09
5: H10-N1-C2-C3 -173°; N1-C2-C3-C4 -121°; C3-C4-C5-C6 -41°; C5-C6-C7-C8 173°, 2.90

19
NC/C=C/C=C\C=C/Cl conformer 1, 0.00 kcal/mol
N 0.9271 1.9118 2.1156
C 1.8120 2.1183 0.9756
C 1.4283 1.2771 -0.2011
C 0.4809 0.3287 -0.1922
C 0.1481 -0.4482 -1.3693
C -0.7816 -1.4251 -1.4478
C -1.6108 -1.8725 -0.3512
C -2.5438 -2.8303 -0.4201
Cl -2.9157 -3.7026 -1.8620
H 1.2740 2.4175 2.9184
H 0.0089 2.2850 1.9104
H 2.8260 1.8503 1.2830
H 1.8629 3.1635 0.6451
H 1.9720 1.4733 -1.1198
H -0.0409 0.1347 0.7353
H 0.7050 -0.2118 -2.2688
H -0.9275 -1.9216 -2.3974
H -1.4863 -1.4136 0.6206
H -3.1385 -3.1343 0.4255

19
NC/C=C/C=C\C=C/Cl conformer 2, 0.03 kcal/mol
N -0.3586 2.6033 -2.7375
C 0.6119 2.1392 -1.7454
C 0.4584 0.6679 -1.5441
C 0.2368 0.0906 -0.3539
C 0.0847 -1.3416 -0.1931
C -0.1367 -2.0029 0.9635
C -0.2559 -1.3871 2.2660
C -0.4811 -2.0341 3.4165
Cl -0.6702 -3.7446 3.5324
H -1.2971 2.5048 -2.3731
H -0.2190 3.5841 -2.9382
H 0.5387 2.6453 -0.7763
H 1.6069 2.3472 -2.1449
H 0.5131 0.0549 -2.4378
H 0.1695 0.7235 0.5237
H 0.1547 -1.9266 -1.1026
H -0.2346 -3.0793 0.9285
H -0.1588 -0.3130 2.3500
H -0.5627 -1.5315 4.3663

19
NC/C=C/C=C\C=C/Cl conformer 3, 0.07 kcal/mol
N 3.0611 -0.2303 0.9208
C 2.9724 0.4238 -0.3732
C 1.6054 0.6196 -0.9657
C 0.4478 0.2435 -0.4046
C -0.8366 0.4642 -1.0390
C -2.0468 0.1183 -0.5493
C -2.2790 -0.5426 0.7154
C -3.4765 -0.8873 1.2052
Cl -4.9663 -0.5914 0.3880
H 2.6564 -1.1562 0.8799
H 2.5439 0.2885 1.6179
H 3.5791 -0.1449 -1.0818
H 3.4592 1.3986 -0.2936
H 1.5788 1.1102 -1.9348
H 0.4694 -0.2467 0.5609
H -0.8088 0.9570 -2.0039
H -2.9233 0.3478 -1.1397
H -1.4330 -0.7934 1.3416
H -3.6031 -1.3787 2.1559

19
NC/C=C/C=C\C=C/Cl conformer 4, 0.09 kcal/mol
N -2.2857 -3.0136 0.5306
C -2.0644 -1.9371 -0.4377
C -0.6328 -1.5278 -0.5959
C -0.1590 -0.3115 -0.2850
C 1.2372 0.0521 -0.4184
C 1.7870 1.2509 -0.1261
C 1.0665 2.3971 0.3810
C 1.6062 3.5854 0.6805
Cl 3.2833 3.9464 0.5033
H -1.8604 -2.7664 1.4149
H -1.8277 -3.8611 0.2211
H -2.6556 -1.0742 -0.1298
H -2.4674 -2.2718 -1.3947
H 0.0570 -2.2866 -0.9567
H -0.8575 0.4339 0.0780
H 1.8937 -0.7256 -0.7911
H 2.8502 1.3788 -0.2768
H 0.0001 2.3175 0.5439
H 1.0296 4.4133 1.0590

### NC/C=C/C=C\C=C\Cl

1: H10-N1-C2-C3 -176°; N1-C2-C3-C4 -124°; C3-C4-C5-C6 180°; C5-C6-C7-C8 180°, 0.00
2: H10-N1-C2-C3 59°; N1-C2-C3-C4 0°; C3-C4-C5-C6 180°; C5-C6-C7-C8 180°, 0.06
3: H10-N1-C2-C3 -69°; N1-C2-C3-C4 -6°; C3-C4-C5-C6 -180°; C5-C6-C7-C8 179°, 0.08
4: H10-N1-C2-C3 53°; N1-C2-C3-C4 -116°; C3-C4-C5-C6 180°; C5-C6-C7-C8 180°, 0.12
5: H10-N1-C2-C3 -62°; N1-C2-C3-C4 -123°; C3-C4-C5-C6 180°; C5-C6-C7-C8 180°, 1.65

19
NC/C=C/C=C\C=C\Cl conformer 1, 0.00 kcal/mol
N 3.3437 -0.3480 -1.7451
C 2.0836 0.3882 -1.8542
C 1.5451 0.6667 -0.4898
C 0.3207 0.3062 -0.0787
C -0.1760 0.5842 1.2544
C -1.3919 0.2545 1.7384
C -2.4340 -0.4365 1.0077
C -3.6107 -0.7239 1.5737
Cl -4.8710 -1.5422 0.7338
H 3.7514 -0.4902 -2.6590
H 3.1742 -1.2629 -1.3488
H 2.3036 1.3332 -2.3556
H 1.3163 -0.1231 -2.4462
H 2.2159 1.1748 0.1954
H -0.3266 -0.2146 -0.7751
H 0.5068 1.1051 1.9150
H -1.6251 0.5252 2.7611
H -2.2659 -0.7305 -0.0192
H -3.8601 -0.4665 2.5922

19
NC/C=C/C=C\C=C\Cl conformer 2, 0.06 kcal/mol
N -3.0561 0.8589 -0.1336
C -2.7625 0.2935 1.1717
C -1.3583 -0.1738 1.4318
C -0.3410 -0.1185 0.5612
C 0.9918 -0.5906 0.8831
C 2.0653 -0.5705 0.0653
C 2.0811 -0.0695 -1.2934
C 3.1937 -0.0873 -2.0349
Cl 3.2410 0.5022 -3.6516
H -2.8613 0.1871 -0.8641
H -2.4725 1.6654 -0.3112
H -3.0274 1.0352 1.9288
H -3.4436 -0.5445 1.3382
H -1.1759 -0.5896 2.4190
H -0.5166 0.2949 -0.4243
H 1.1241 -0.9962 1.8792
H 3.0030 -0.9593 0.4435
H 1.1752 0.3305 -1.7278
H 4.1399 -0.4679 -1.6808

19
NC/C=C/C=C\C=C\Cl conformer 3, 0.08 kcal/mol
N -1.2443 1.7053 2.0945
C -1.9792 0.4473 2.1356
C -1.4357 -0.5601 1.1716
C -0.4757 -0.3205 0.2674
C 0.0136 -1.3424 -0.6366
C 0.9774 -1.1850 -1.5688
C 1.7024 0.0411 -1.8308
C 2.6558 0.1036 -2.7660
Cl 3.5397 1.5437 -3.0986
H -0.3135 1.5739 2.4692
H -1.6997 2.3920 2.6790
H -2.0048 -0.0130 3.1315
H -3.0197 0.6562 1.8741
H -1.8684 -1.5538 1.2331
H -0.0655 0.6786 0.2067
H -0.4444 -2.3205 -0.5448
H 1.2450 -2.0401 -2.1777
H 1.4725 0.9302 -1.2598
H 2.9445 -0.7365 -3.3796

19
NC/C=C/C=C\C=C\Cl conformer 4, 0.12 kcal/mol
N 2.7046 1.9652 1.8253
C 2.0500 0.6557 1.8739
C 1.6772 0.0975 0.5354
C 0.4158 -0.1317 0.1396
C 0.0778 -0.6450 -1.1727
C -1.1647 -0.8990 -1.6352
C -2.3966 -0.7021 -0.8996
C -3.5863 -0.9769 -1.4445
Cl -5.0695 -0.7525 -0.6007
H 2.1375 2.6071 1.2860
H 3.5914 1.8940 1.3429
H 2.7263 -0.0274 2.3899
H 1.1561 0.7434 2.4921
H 2.4918 -0.0973 -0.1576
H -0.3874 0.0728 0.8385
H 0.9129 -0.8398 -1.8353
H -1.2660 -1.2835 -2.6430
H -2.3630 -0.3233 0.1126
H -3.7077 -1.3571 -2.4477